Conformers, calculated (isolated molecules, atoms numbered as in the SMILES, hydrogens last, ±0.4 kJ/mol)

CC(=O)OC(=C=O)CCO

conformer: shape, relative energy (kJ/mol)
- 1: C1-C2-O4-C5 -178°; C2-O4-C5-C6 -87°; O4-C5-C8-C9 -68°; C5-C8-C9-O10 -61°; C8-C9-O10-H18 73°; hydrogen bond O10-H···O3 2.05 Å, 0.00
- 2: C1-C2-O4-C5 -177°; C2-O4-C5-C6 -87°; O4-C5-C8-C9 -92°; C5-C8-C9-O10 62°; C8-C9-O10-H18 -75°; hydrogen bond O10-H···O3 1.98 Å, 9.10
- 3: C1-C2-O4-C5 168°; C2-O4-C5-C6 90°; O4-C5-C8-C9 67°; C5-C8-C9-O10 -71°; C8-C9-O10-H18 167°, 14.20
- 4: C1-C2-O4-C5 178°; C2-O4-C5-C6 108°; O4-C5-C8-C9 147°; C5-C8-C9-O10 60°; C8-C9-O10-H18 -166°, 15.11
- 5: C1-C2-O4-C5 178°; C2-O4-C5-C6 110°; O4-C5-C8-C9 -62°; C5-C8-C9-O10 -64°; C8-C9-O10-H18 -68°, 18.69

CC(=O)OC(=C=O)CCc1ccccc1

- 1: C1-C2-O4-C5 172°; C2-O4-C5-C6 115°; O4-C5-C8-C9 -56°; C5-C8-C9-C10 69°; C8-C9-C10-C11 -119°, 0.00
- 2: C1-C2-O4-C5 -178°; C2-O4-C5-C6 -110°; O4-C5-C8-C9 58°; C5-C8-C9-C10 65°; C8-C9-C10-C11 89°, 2.74
- 3: C1-C2-O4-C5 177°; C2-O4-C5-C6 108°; O4-C5-C8-C9 -58°; C5-C8-C9-C10 -64°; C8-C9-C10-C11 -88°, 2.78

CC(=O)OC(=C=O)CO

- 1: C1-C2-O4-C5 177°; C2-O4-C5-C6 -120°; O4-C5-C8-O9 -95°; C5-C8-O9-H15 45°; hydrogen bond O9-H···O3 1.96 Å, 0.00
- 2: C1-C2-O4-C5 177°; C2-O4-C5-C6 110°; O4-C5-C8-O9 -67°; C5-C8-O9-H15 162°, 13.89
- 3: C1-C2-O4-C5 9°; C2-O4-C5-C6 -90°; O4-C5-C8-O9 -74°; C5-C8-O9-H15 159°, 26.02